# Acidities (calculated, gas phase, 298.15 K, ±2 kJ/mol)

## N#CC1CCCC(Cc2ccccc2)C1

ion formed: atom, deprotonation enthalpy (kJ/mol)
N#C[C-]1CCCC(Cc2ccccc2)C1: C, 1560.6

## N#CC1CCCC(Cl)C1

N#C[C-]1CCCC(Cl)C1: C, 1533.3

## N#CC1CCCC(F)C1

N#C[C-]1CCCC(F)C1: C, 1543.2

## N#CC1CCCC(P(=O)(O)O)C1

N#CC1CCCC(P(=O)([O-])O)C1: O, 1357.6
N#C[C-]1CCCC(P(=O)(O)O)C1: C, 1533.2

## N#CC1CCCC(S)C1

N#CC1CCCC([S-])C1: S, 1429.6
N#C[C-]1CCCC(S)C1: C, 1543.6

## N#CC1CCCC([N+](=O)[O-])C1

N#CC1CCC[C-]([N+](=O)[O-])C1: C, 1454.1
N#C[C-]1CCCC([N+](=O)[O-])C1: C, 1512.4

## NC(=O)C1CCCC(Br)C1

[NH-]C(=O)C1CCCC(Br)C1: N, 1482.9
NC(=O)[C-]1CCCC(Br)C1: C, 1531.3

## NC(=O)C1CCCC(C(=O)O)C1

NC(=O)C1CCCC(C(=O)[O-])C1: O, 1408.3
[NH-]C(=O)C1CCCC(C(=O)O)C1: N, 1485.3
NC(=O)[C-]1CCCC(C(=O)O)C1: C, 1498.4
NC(=O)C1CCC[C-](C(=O)O)C1: C, 1516.9